# Computed isomers of C12H18F2N6O3S (isolated molecules, 298.15 K, machine-learned potential, ±1.4 kJ/mol)

isomer,enthalpy above the lowest of these (kJ/mol)
NS(=O)(=O)[C@H]1NCN(C(=O)NC(F)(F)n2cccn2)[C@@H]2CCC[C@@H]12,14.7
NS(=O)(=O)[C@H]1NCN(C(=O)NC(F)(F)n2cccn2)[C@H]2CCC[C@H]21,3.2
NS(=O)(=O)[C@H]1NCN(C(=O)NC(F)(F)n2cccn2)[C@@H]2CCC[C@H]12,0.1
NS(=O)(=O)[C@H]1NCN(C(=O)NC(F)(F)n2cccn2)[C@H]2CCC[C@@H]21,0.0